## Geometry (computed, gas phase, Å, at the energy minimum)

32
C12H18FN
H -1.8088 3.6752 1.8761
C -0.6687 1.4913 2.9741
H 0.3567 1.8598 3.0319
H -0.2073 3.5021 1.1536
C 2.6620 -1.6330 -1.5994
C -1.2202 3.0963 1.1632
H -1.2787 2.0870 3.6553
H -2.6967 0.0546 1.8586
H -3.2911 1.6881 2.1254
H 2.3367 -3.2723 -4.4036
H -1.6515 3.2394 0.1710
H -0.6357 1.1804 -0.4745
H 0.7174 1.2397 0.6382
C 0.5158 -1.1924 -0.5765
H 0.1459 -2.6154 -3.6401
H -3.0322 1.1100 0.4785
F 0.2277 -1.0716 1.7652
C 2.0380 -2.1630 -2.7319
C 1.9087 -1.1513 -0.5398
C 0.6445 -2.2052 -2.7714
C -0.1016 -1.7305 -1.7001
H -0.6743 0.4600 3.3177
C -1.2094 1.6171 1.5502
H 3.7307 -2.8741 -3.5949
C -0.3149 0.8924 0.5315
H 3.7429 -1.5956 -1.5552
H -1.1824 -1.7831 -1.7427
N 2.7947 -2.5867 -3.8268
H 2.4076 -0.7535 0.3335
H -1.3160 -1.0216 0.4894
C -2.6386 1.0811 1.4967
C -0.3011 -0.6253 0.5469
SMILES: CC(C)(C)C[C@H](F)c1ccc(N)cc1

20
C6H11F3
C -2.4311 1.2395 -0.4223
H 1.1559 -0.6341 -1.2386
H 1.7458 1.4363 -0.0265
H -0.7261 1.0099 -1.6598
C 1.8483 0.4728 0.4685
C 1.2894 -1.9698 0.4352
H 1.6006 0.6029 1.5237
F -2.7300 1.3556 0.9020
H 0.6726 -2.7490 -0.0055
H 2.8952 0.1793 0.4093
F -2.7855 2.4123 -1.0121
H -0.7483 -0.3017 1.0960
H 2.3360 -2.2220 0.2702
C -0.9531 1.0164 -0.5932
C -0.5009 -0.2854 0.0316
H 1.1123 -1.9623 1.5123
H -0.4413 1.8600 -0.1325
C 0.9704 -0.6042 -0.1609
F -1.2577 -1.3056 -0.5619
H -3.0525 0.4492 -0.8355
SMILES: CC(C)[C@H](F)CC(F)F

22
C6H14FN
C -2.2739 -0.0461 1.3942
C 2.4853 0.0919 -0.1881
H 2.5026 -1.4528 -1.5297
H -1.3695 1.5935 0.3474
H -1.9290 0.2527 2.3805
H -3.2940 0.3119 1.2596
C -1.8751 0.0611 -1.0716
N 2.5388 -1.3309 -0.5260
H 0.7901 0.4111 -1.4573
C 1.0832 0.6315 -0.4290
F 0.4476 0.4195 1.8164
C 0.0639 0.0400 0.5195
H -1.3349 0.5328 -1.8898
H 3.2027 0.6975 -0.7516
H 3.4107 -1.7368 -0.2169
H -1.7845 -1.0212 -1.1830
H 1.0764 1.7175 -0.3122
H -2.2939 -1.1372 1.3568
H -2.9287 0.3168 -1.1786
H 2.7304 0.1972 0.8676
C -1.3667 0.5003 0.2980
H 0.1186 -1.0504 0.4939
SMILES: CC(C)[C@H](F)CCN

25
C7H16FP
P 1.4946 0.2212 -0.8608
H -1.4072 0.0798 3.0914
C 2.0047 -0.3064 -2.5447
C -1.1245 0.7418 1.0438
H -2.0705 1.6793 2.7448
C 2.6169 -0.8483 0.1210
H -2.1514 2.5249 0.4015
C -0.0723 -0.7605 -0.7694
H 1.3400 0.1297 -3.2895
F -0.1042 -1.3409 1.5173
H -0.7155 -0.4036 -1.5771
H 3.6421 -0.5082 -0.0236
C -1.8677 1.5565 -0.0081
H 3.0123 0.0582 -2.7413
H 2.5421 -1.8946 -0.1793
H -1.2555 1.7351 -0.8904
H -2.7830 1.0470 -0.3176
H 2.3718 -0.7695 1.1775
H -1.7846 -1.2070 0.4428
C -0.8403 -0.6611 0.5355
H -2.9024 0.2374 2.1655
H -0.1601 1.2186 1.2375
C -1.9193 0.6786 2.3419
H 0.1376 -1.8153 -0.9678
H 1.9962 -1.3928 -2.6508
SMILES: CC(C)[C@H](F)CP(C)C

27
C11H15F
H 0.5207 2.7473 0.3960
C 1.9255 1.9781 1.8208
C 1.1498 1.9095 0.6701
H -0.8966 -0.8329 0.6085
C 2.7876 -0.2183 1.3647
H -3.6002 -0.7970 -0.8072
F -1.9051 0.5838 -2.1829
C -1.4977 -0.8138 -0.3052
H -1.4585 -2.9410 -0.6510
H -0.0763 -2.1057 -1.3454
C 2.7465 0.9116 2.1726
H -1.4993 1.3275 -0.3699
C -1.1459 -2.0283 -1.1569
H -1.6594 -1.9812 -2.1166
H 0.6209 -0.1041 -2.0213
C 0.2979 0.7021 -1.3638
H 2.0442 -1.1660 -0.4104
H -3.2270 0.0133 0.7159
C -1.1646 0.4979 -0.9986
C 2.0056 -0.2838 0.2158
H 3.4284 -1.0485 1.6271
H 0.3648 1.6310 -1.9315
H 1.8935 2.8639 2.4395
H 3.3522 0.9637 3.0658
C 1.1763 0.7766 -0.1452
H -3.2112 -1.7489 0.6271
C -2.9721 -0.8365 0.0822
SMILES: CC(C)[C@H](F)Cc1ccccc1

22
C6H14FN
C 0.1340 1.8488 1.5545
H 0.1457 -0.2447 -2.5908
H 0.8882 -1.8409 -2.5069
H 1.8711 1.9060 2.6028
C -1.4730 -2.0255 -1.1894
C 0.5539 0.6999 0.6725
H -0.5170 1.4508 2.3423
C 0.6593 -0.9458 -1.9290
F 1.2924 -0.1888 1.4715
H 0.3447 -1.9501 -0.0685
H 1.6046 -0.4973 -1.6277
H 1.0493 3.3066 2.6581
H -1.1541 0.6417 -0.5831
H -1.2171 -2.9364 -1.7301
C -0.6095 -0.0501 0.0675
H 1.2457 1.0639 -0.0876
H -2.1023 -2.3005 -0.3428
H -0.4560 2.5420 0.9533
C -0.2189 -1.2914 -0.7326
H -1.2907 -0.3369 0.8731
N 1.3144 2.5446 2.0501
H -2.0647 -1.3961 -1.8573
SMILES: CC(C)C[C@H](F)CN